## Bond dissociation enthalpies, computed (gas phase, 298.15 K, some bonds left out, from a machine-learned potential, ±2 kJ/mol)

### O=C(OCF)C(O)S

bond: radicals formed, bond dissociation enthalpy (kJ/mol)
- C-F: [CH2]OC(=O)C(O)S + [F], 480
- O-H: [O]C(S)C(=O)OCF + [H], 447
- C-H: O=C(O[CH]F)C(O)S + [H], 427
- C-O: O=[C]C(O)S + [O]CF, 397
- S-H: O=C(OCF)C(O)[S] + [H], 370
- C-C: O=[C]OCF + O[CH]S, 354
- C-H: O=C(OCF)[C](O)S + [H], 340
- C-O: O=C([CH]S)OCF + [OH], 331
- C-S: O=C([CH]O)OCF + [SH], 243

### CC(=O)C=CC(Br)C=O

- C-H: CC(=O)[C]=CC(Br)C=O + [H], 461
- C-H: CC(=O)C=[C]C(Br)C=O + [H], 450
- C-H: [CH2]C(=O)C=CC(Br)C=O + [H], 404
- C-C: C[C]=O + [CH]=CC(Br)C=O, 402
- C-H: CC(=O)C=CC(Br)[C]=O + [H], 384
- C-C: [CH]=CC(C)=O + O=C[CH]Br, 382
- C-C: [CH3] + O=[C]C=CC(Br)C=O, 358
- C-H: CC(=O)C=C[C](Br)C=O + [H], 323
- C-C: CC(=O)C=C[CH]Br + [CH]=O, 266
- C-Br: CC(=O)C=C[CH]C=O + [Br], 203

### N#Cc1ccc(C(=O)CC(=O)CF)cc1

- C-C: [C]#N + O=C(CF)CC(=O)c1cc[c]cc1, 554
- C-H: N#Cc1[c]cc(C(=O)CC(=O)CF)cc1 + [H], 481
- C-H: N#Cc1c[c]c(C(=O)CC(=O)CF)cc1 + [H], 471
- C-F: [CH2]C(=O)CC(=O)c1ccc(C#N)cc1 + [F], 433
- C-C: N#Cc1cc[c]cc1 + O=[C]CC(=O)CF, 410
- C-H: N#Cc1ccc(C(=O)[CH]C(=O)CF)cc1 + [H], 394
- C-H: N#Cc1ccc(C(=O)CC(=O)[CH]F)cc1 + [H], 383
- C-C: N#Cc1ccc(C(=O)C[C]=O)cc1 + [CH2]F, 354
- C-C: [CH2]C(=O)c1ccc(C#N)cc1 + O=[C]CF, 329
- C-C: N#Cc1ccc([C]=O)cc1 + [CH2]C(=O)CF, 323

### CC(=O)C=[N+]=[N-]

- C-H: CC(=O)[C]=[N+]=[N-] + [H], 437
- C-H: [CH2]C(=O)C=[N+]=[N-] + [H], 402
- C-C: C[C]=O + [CH]=[N+]=[N-], 367
- C-C: [CH3] + [N-]=[N+]=C[C]=O, 349

### CC(C)CC(=O)C=CCC1CC1

- C-H: CC(C)CC(=O)[C]=CCC1CC1 + [H], 457
- C-H: CC(C)CC(=O)C=CCC1[CH]C1 + [H], 456
- C-H: CC(C)CC(=O)C=[C]CC1CC1 + [H], 451
- C-H: CC(C)CC(=O)C=CC[C]1CC1 + [H], 446
- C-H: [CH2]C(C)CC(=O)C=CCC1CC1 + [H], 426
- C-C: [CH]=CC(=O)CC(C)C + [CH2]C1CC1, 412
- C-C: CC(C)C[C]=O + [CH]=CCC1CC1, 404
- C-H: C[C](C)CC(=O)C=CCC1CC1 + [H], 403
- C-H: CC(C)[CH]C(=O)C=CCC1CC1 + [H], 383
- C-C: [CH3] + C[CH]CC(=O)C=CCC1CC1, 369
- C-C: [CH2]C(C)C + O=[C]C=CCC1CC1, 349
- C-C: C[CH]C + [CH2]C(=O)C=CCC1CC1, 343
- C-C: [CH2]C=CC(=O)CC(C)C + [CH]1CC1, 340
- C-H: CC(C)CC(=O)C=C[CH]C1CC1 + [H], 335

### OCC(Br)C(F)(F)F

- C-F: OCC(Br)[C](F)F + [F], 521
- O-H: [O]CC(Br)C(F)(F)F + [H], 451
- C-H: OC[C](Br)C(F)(F)F + [H], 420
- C-C: OC[CH]Br + F[C](F)F, 400
- C-H: O[CH]C(Br)C(F)(F)F + [H], 391
- C-O: [OH] + [CH2]C(Br)C(F)(F)F, 389
- C-C: [CH2]O + FC(F)(F)[CH]Br, 367
- C-Br: OC[CH]C(F)(F)F + [Br], 292